# Deprotonation enthalpies, computed (isolated molecules, 298.15 K, ±0.02 eV)

## CS(=O)CCS(C)=O

| ion formed | atom | deprotonation enthalpy (eV) |
| --- | --- | --- |
| CS(=O)[CH-]CS(C)=O | C | 15.636 |
| [CH2-]S(=O)CCS(C)=O | C | 15.853 |

## CS(=O)CC[N+](=O)[O-]

| ion formed | atom | deprotonation enthalpy (eV) |
| --- | --- | --- |
| CS(=O)C[CH-][N+](=O)[O-] | C | 14.715 |
| CS(=O)[CH-]C[N+](=O)[O-] | C | 15.532 |
| [CH2-]S(=O)CC[N+](=O)[O-] | C | 15.746 |